Computed positions (Å), molecules relaxed and distorted. Atoms in the order of the SMILES, hydrogens last

C=CC/C=C\C=N/OC(F)(F)F

Relaxed:
atom x y z
C1 -0.665 2.491 -1.948
C2 0.549 2.044 -2.264
C3 1.074 0.664 -1.964
C4 0.014 -0.304 -1.546
C5 -0.232 -0.744 -0.302
C6 0.509 -0.293 0.862
N7 0.388 -0.692 2.075
O8 -0.603 -1.709 2.159
C9 -0.700 -2.109 3.455
F10 -1.075 -1.127 4.262
F11 0.437 -2.606 3.920
F12 -1.622 -3.057 3.481
H13 -1.386 1.866 -1.440
H14 -0.962 3.501 -2.190
H15 1.244 2.706 -2.767
H16 1.866 0.739 -1.218
H17 1.556 0.277 -2.865
H18 -0.625 -0.671 -2.339
H19 -1.023 -1.459 -0.136
H20 1.254 0.484 0.766

1.200 eV higher:
atom x y z
C1 -0.652 2.464 -1.938
C2 0.543 2.121 -2.288
C3 1.050 0.647 -1.970
C4 0.008 -0.296 -1.557
C5 -0.252 -0.707 -0.285
C6 0.522 -0.381 0.890
N7 0.369 -0.725 2.041
O8 -0.667 -1.707 2.119
C9 -0.724 -2.140 3.398
F10 -1.074 -1.131 4.220
F11 0.442 -2.631 3.843
F12 -1.645 -3.028 3.512
H13 -1.349 1.931 -1.417
H14 -0.932 3.550 -2.257
H15 1.235 2.680 -2.726
H16 1.934 0.749 -1.210
H17 1.624 0.293 -2.783
H18 -0.620 -0.669 -2.353
H19 -1.024 -1.337 -0.101
H20 1.245 0.470 0.797

C=C[C@H](CC(=O)O)O/C=C\c1ccc(C)cc1

Relaxed:
atom x y z
C1 1.119 -4.460 1.779
C2 0.252 -3.481 1.529
C3 0.484 -2.060 1.934
C4 -0.571 -1.563 2.907
C5 -0.257 -0.142 3.303
O6 0.787 0.214 3.779
O7 -1.282 0.697 3.066
O8 0.377 -1.179 0.809
C9 1.398 -1.262 -0.086
C10 1.518 -0.450 -1.144
C11 0.657 0.650 -1.572
C12 1.005 1.347 -2.733
C13 0.236 2.406 -3.201
C14 -0.913 2.809 -2.525
C15 -1.760 3.943 -3.028
C16 -1.262 2.115 -1.366
C17 -0.501 1.058 -0.891
H18 2.054 -4.262 2.286
H19 0.916 -5.481 1.488
H20 -0.680 -3.680 1.013
H21 1.473 -1.948 2.385
H22 -1.557 -1.624 2.453
H23 -0.550 -2.178 3.806
H24 -0.979 1.575 3.334
H25 2.123 -2.044 0.102
H26 2.382 -0.646 -1.766
H27 1.895 1.056 -3.275
H28 0.536 2.925 -4.102
H29 -2.726 3.580 -3.381
H30 -1.273 4.459 -3.853
H31 -1.952 4.668 -2.239
H32 -2.151 2.410 -0.820
H33 -0.801 0.547 0.010

1.910 eV higher:
atom x y z
C1 1.119 -4.460 1.779
C2 0.252 -3.481 1.529
C3 0.484 -2.060 1.934
C4 -0.571 -1.563 2.907
C5 -0.257 -0.142 3.303
O6 0.787 0.214 3.779
O7 -1.282 0.697 3.066
O8 0.377 -1.179 0.809
C9 1.398 -1.262 -0.086
C10 1.518 -0.450 -1.144
C11 0.657 0.650 -1.572
C12 1.005 1.347 -2.733
C13 0.236 2.406 -3.201
C14 -1.143 2.888 -2.391
C15 -1.760 3.943 -3.028
C16 -1.262 2.115 -1.366
C17 -0.501 1.058 -0.891
H18 2.054 -4.262 2.286
H19 0.916 -5.481 1.488
H20 -0.680 -3.680 1.013
H21 1.473 -1.948 2.385
H22 -1.557 -1.624 2.453
H23 -0.550 -2.178 3.806
H24 -0.979 1.575 3.334
H25 2.123 -2.044 0.102
H26 2.382 -0.646 -1.766
H27 1.895 1.056 -3.275
H28 0.536 2.925 -4.102
H29 -2.726 3.580 -3.381
H30 -1.273 4.459 -3.853
H31 -1.952 4.668 -2.239
H32 -2.151 2.410 -0.820
H33 -0.801 0.547 0.010

CCC/C(=N\O)c1cccs1

0.307 eV higher:
atom x y z
C1 1.993 -1.283 -2.104
C2 0.665 -0.845 -1.484
C3 0.776 0.482 -0.831
C4 -0.545 0.935 -0.199
N5 -1.450 1.569 -0.862
O6 -1.031 1.878 -2.129
C7 -0.872 0.514 1.140
C8 -0.143 -0.192 2.057
C9 -0.783 -0.425 3.241
C10 -2.025 0.153 3.310
S11 -2.400 0.985 1.845
H12 2.742 -1.319 -1.332
H13 2.375 -0.570 -2.831
H14 1.920 -2.227 -2.603
H15 -0.107 -0.768 -2.289
H16 0.342 -1.589 -0.795
H17 1.074 1.256 -1.502
H18 1.512 0.446 0.018
H19 -1.788 2.402 -2.522
H20 0.838 -0.627 1.822
H21 -0.368 -0.973 4.069
H22 -2.724 0.172 4.115

Relaxed:
atom x y z
C1 1.999 -1.277 -2.108
C2 0.666 -0.845 -1.518
C3 0.775 0.502 -0.799
C4 -0.541 0.924 -0.218
N5 -1.439 1.582 -0.860
O6 -1.027 1.880 -2.166
C7 -0.891 0.537 1.145
C8 -0.146 -0.216 2.019
C9 -0.797 -0.420 3.265
C10 -2.021 0.182 3.310
S11 -2.396 0.994 1.850
H12 2.758 -1.370 -1.332
H13 2.354 -0.547 -2.836
H14 1.914 -2.238 -2.611
H15 -0.085 -0.760 -2.304
H16 0.304 -1.599 -0.815
H17 1.105 1.264 -1.504
H18 1.519 0.440 -0.005
H19 -1.775 2.377 -2.501
H20 0.827 -0.614 1.779
H21 -0.377 -0.986 4.081
H22 -2.724 0.190 4.126